**Geometry, calculated (isolated molecules, Å, at the energy minimum)**

25
C8H12O5
C -0.990 0.663 -2.457
C -0.231 -2.262 -0.387
O -2.211 -1.295 -1.899
O -0.065 -1.109 -1.238
O 0.011 2.850 0.154
H 0.925 -3.282 1.062
H 1.868 -2.683 -0.303
C 1.056 -2.437 0.384
C 0.177 2.906 1.581
C -0.749 1.776 -1.762
H -0.464 -3.130 -1.001
H 0.739 2.042 1.928
H 2.358 -1.418 1.747
H 0.720 3.823 1.771
C -0.638 1.772 -0.286
H -0.203 -0.310 1.695
H 1.656 -0.374 0.513
H -1.074 -2.072 0.275
C 1.446 -1.206 1.191
O 0.466 -0.839 2.144
H -0.629 2.728 -2.257
H -1.113 0.706 -3.530
O -1.082 0.911 0.441
H -0.794 2.922 2.067
C -1.179 -0.682 -1.834

Structure: COC(=O)/C=C\C(=O)OCCCO